Deprotonation enthalpies (computed, gas phase, 298.15 K, from a machine-learned potential, ±2 kJ/mol):

**C#CC(N)C(=O)NCC(C)C**

ion formed: atom; deprotonation enthalpy (kJ/mol)
- C#CC(N)C(=O)[N-]CC(C)C: N; 1474
- C#C[C-](N)C(=O)NCC(C)C: C; 1486
- [C-]#CC(N)C(=O)NCC(C)C: C; 1521
- C#CC([NH-])C(=O)NCC(C)C: N; 1557

**C#CC(N)C(=O)NCC(F)(F)F**

- C#CC(N)C(=O)[N-]CC(F)(F)F: N; 1430
- C#C[C-](N)C(=O)NCC(F)(F)F: C; 1461
- [C-]#CC(N)C(=O)NCC(F)(F)F: C; 1506